# Bond lengths and angles, computed (isolated molecules, atoms numbered as in the SMILES, hydrogens last)

## CC(C)[C@H]1C=C(N)C1

bond	length (Å)
C1-C2	1.523
C2-C3	1.524
C2-C4	1.521
C4-C5	1.519
C5=C6	1.345
C6-N7	1.382
C6-C8	1.506
C8-C4	1.566
C1-H9	1.090
C1-H10	1.090
C1-H11	1.092
C2-H12	1.095
C3-H13	1.090
C3-H14	1.090
C3-H15	1.092
C4-H16	1.095
C5-H17	1.080
N7-H18	1.006
N7-H19	1.007
C8-H20	1.091
C8-H21	1.091

angle	value (degrees)
C1-C2-C3	110.7
C1-C2-C4	110.6
C3-C2-C4	110.7
C2-C4-C5	117.6
C2-C4-C8	115.5
C5-C4-C8	86.1
C4-C5-C6	93.3
C5-C6-N7	136.4
C5-C6-C8	95.1
N7-C6-C8	128.4
C6-C8-C4	85.5

## CC(C)[C@H]1C=C([Si](C)(C)C)C1

bond	length (Å)
C1-C2	1.523
C2-C3	1.523
C2-C4	1.521
C4-C5	1.514
C5=C6	1.350
C6-Si7	1.856
Si7-C8	1.869
Si7-C9	1.869
Si7-C10	1.867
C6-C11	1.532
C11-C4	1.562
C1-H12	1.090
C1-H13	1.092
C1-H14	1.090
C2-H15	1.096
C3-H16	1.090
C3-H17	1.092
C3-H18	1.090
C4-H19	1.095
C5-H20	1.084
C8-H21	1.090
C8-H22	1.091
C8-H23	1.091
C9-H24	1.091
C9-H25	1.091
C9-H26	1.091
C10-H27	1.091
C10-H28	1.091
C10-H29	1.091
C11-H30	1.092
C11-H31	1.091

angle	value (degrees)
C1-C2-C3	110.8
C1-C2-C4	110.7
C3-C2-C4	110.6
C2-C4-C5	117.5
C2-C4-C11	116.3
C5-C4-C11	85.1
C4-C5-C6	95.8
C5-C6-Si7	134.1
C5-C6-C11	92.3
Si7-C6-C11	133.6
C6-Si7-C8	109.2
C6-Si7-C9	108.8
C6-Si7-C10	108.7
C8-Si7-C9	109.2